Electron affinities of radicals, calculated (isolated molecules, 298.15 K, ±2 kJ/mol)

radical	anion	electron affinity (kJ/mol)
CCC([O])c1cn[nH]n1	CCC([O-])c1cn[nH]n1	225.4
CCC(O)C1=N[N]N=C1	CCC(O)c1cn[n-]n1	352.0